## Electron affinities of radicals (calculated, gas phase, 298.15 K, ±2 kJ/mol)

radical	anion	electron affinity (kJ/mol)
[CH2]S(=O)(=O)c1cc(C2CC2)ccn1	[CH2-]S(=O)(=O)c1cc(C2CC2)ccn1	224.8
[CH2]S(=O)(=O)c1cc(C=O)ccn1	[CH2-]S(=O)(=O)c1cc(C=O)ccn1	249.1
[CH2]S(=O)(=O)c1cc(CO)ccn1	[CH2-]S(=O)(=O)c1cc(CO)ccn1	238.2
CS(=O)(=O)c1cc(C[O])ccn1	CS(=O)(=O)c1cc(C[O-])ccn1	269.5
[CH2]S(=O)(=O)c1cc(S)ccn1	[CH2-]S(=O)(=O)c1cc(S)ccn1	238.6
CS(=O)(=O)c1cc([S])ccn1	CS(=O)(=O)c1cc([S-])ccn1	324.7
[CH2]S(=O)(=O)c1ccnc(C(N)=O)c1	[CH2-]S(=O)(=O)c1ccnc(C(N)=O)c1	270.8
CS(=O)(=O)c1ccnc(C([NH])=O)c1	CS(=O)(=O)c1ccnc(C([NH-])=O)c1	323.9
[CH2]S(=O)(=O)c1ccnc(C=O)c1	[CH2-]S(=O)(=O)c1ccnc(C=O)c1	279.6
[CH2]S(=O)(=O)c1ccnc(Cl)c1	[CH2-]S(=O)(=O)c1ccnc(Cl)c1	279.4
[CH2]S(=O)(=O)c1ccnc(F)c1	[CH2-]S(=O)(=O)c1ccnc(F)c1	276.7